**Bond strengths (calculated, gas phase, 298.15 K, from a machine-learned potential, ±0.019 eV)**

O=C(O)COCO:

bond: radicals formed | bond dissociation enthalpy (eV)
- C-O: O=[C]COCO + hydroxyl radical ([OH]) | 4.706
- C-C: O=[C]O + [CH2]OCO | 3.822
- C-O: [CH2]C(=O)O + [O]CO | 3.411
- C-O: [O]CC(=O)O + [CH2]O | 3.935
- C-O: [CH2]OCC(=O)O + hydroxyl radical ([OH]) | 4.304
- O-H: [O]C(=O)COCO + hydrogen atom ([H]) | 4.778
- C-H: O=C(O)[CH]OCO + hydrogen atom ([H]) | 3.873
- C-H: O=C(O)CO[CH]O + hydrogen atom ([H]) | 4.125
- O-H: [O]COCC(=O)O + hydrogen atom ([H]) | 4.531

O=CCOCC(F)(F)F:

- C-C: formyl radical ([CH]=O) + [CH2]OCC(F)(F)F | 3.430
- C-O: [CH2]C=O + [O]CC(F)(F)F | 3.343
- C-O: [O]CC=O + [CH2]C(F)(F)F | 3.685
- C-C: [CH2]OCC=O + F[C](F)F | 4.094
- C-F: O=CCOC[C](F)F + fluorine atom ([F]) | 5.509
- C-H: O=[C]COCC(F)(F)F + hydrogen atom ([H]) | 3.864
- C-H: O=C[CH]OCC(F)(F)F + hydrogen atom ([H]) | 3.692
- C-H: O=CCO[CH]C(F)(F)F + hydrogen atom ([H]) | 4.222

O=CCOCF:

- C-C: formyl radical ([CH]=O) + [CH2]OCF | 3.452
- C-O: [CH2]C=O + [O]CF | 3.230
- C-O: [O]CC=O + [CH2]F | 4.064
- C-F: [CH2]OCC=O + fluorine atom ([F]) | 5.017
- C-H: O=[C]COCF + hydrogen atom ([H]) | 3.862
- C-H: O=C[CH]OCF + hydrogen atom ([H]) | 3.772
- C-H: O=CCO[CH]F + hydrogen atom ([H]) | 4.317

O=CCOCO:

- C-C: formyl radical ([CH]=O) + [CH2]OCO | 3.462
- C-O: [CH2]C=O + [O]CO | 3.312
- C-O: [O]CC=O + [CH2]O | 3.914
- C-O: [CH2]OCC=O + hydroxyl radical ([OH]) | 4.283
- C-H: O=[C]COCO + hydrogen atom ([H]) | 3.877
- C-H: O=C[CH]OCO + hydrogen atom ([H]) | 3.463
- C-H: O=CCO[CH]O + hydrogen atom ([H]) | 4.153
- O-H: [O]COCC=O + hydrogen atom ([H]) | 4.557